**Geometry, computed (gas phase, Å, at the energy minimum)**

23
C8H12O2S
H 3.272 -0.731 -0.448
O -2.247 2.444 -0.715
C 0.096 -1.702 0.461
C -0.401 0.221 -1.555
H 1.514 -0.150 -2.299
C -1.097 -1.104 0.456
C 0.786 -0.387 -1.531
H 2.781 -1.665 0.967
C -0.483 1.994 1.144
H 1.471 -2.319 -1.020
H -0.195 1.230 1.859
H 2.245 0.008 0.785
H -1.851 -1.366 1.185
C -1.463 -0.051 -0.539
O -2.932 1.131 1.281
H -0.637 0.946 -2.323
H 0.299 -2.462 1.206
C 1.202 -1.392 -0.501
H 0.303 2.181 0.418
H -0.761 2.913 1.654
H -2.412 -0.296 -1.029
S -1.944 1.473 0.298
C 2.454 -0.917 0.247
SMILES: CS(=O)(=O)[C@@H]1C=C[C@H](C)C=C1